**Conformers (calculated, isolated molecules, atoms numbered as in the SMILES, hydrogens last, from a machine-learned potential, ±0.1 kcal/mol)**

**C=C[C@@H](N[C@@H]1CC[C@@H](O)[C@H](CCN)C1)c1ccccc1C(F)(F)F**

conformer: shape, energy above the lowest (kcal/mol)
1: C1-C2-C3-N4 124°; C2-C3-N4-C5 -68°; C3-N4-C5-C6 -142°; C7-C8-O9-H36 56°; C8-C10-C11-C12 178°; N4 on C5 equatorial; O9 on C8 equatorial; C11 on C10 equatorial, 0.00
2: C1-C2-C3-N4 114°; C2-C3-N4-C5 44°; C3-N4-C5-C6 -173°; C7-C8-O9-H36 -174°; C8-C10-C11-C12 68°; N4 on C5 equatorial; O9 on C8 equatorial; C11 on C10 equatorial; hydrogen bond O9-H···N13 1.83 Å, 0.08
3: C1-C2-C3-N4 127°; C2-C3-N4-C5 -64°; C3-N4-C5-C6 -59°; C7-C8-O9-H36 55°; C8-C10-C11-C12 87°; N4 on C5 equatorial; O9 on C8 equatorial; C11 on C10 equatorial, 0.38
4: C1-C2-C3-N4 -13°; C2-C3-N4-C5 -98°; C3-N4-C5-C6 61°; C7-C8-O9-H36 162°; C8-C10-C11-C12 102°; N4 on C5 equatorial; O9 on C8 equatorial; C11 on C10 equatorial; hydrogen bond O9-H···N13 1.96 Å, 0.50
5: C1-C2-C3-N4 -9°; C2-C3-N4-C5 -69°; C3-N4-C5-C6 -78°; C7-C8-O9-H36 56°; C8-C10-C11-C12 -61°; N4 on C5 equatorial; O9 on C8 equatorial; C11 on C10 equatorial, 1.33

**C=C[C@@H](N[C@@H]1CC[C@H](O)[C@@H](CCN)C1)c1ccccc1C(F)(F)F**

1: C1-C2-C3-N4 -11°; C2-C3-N4-C5 -163°; C3-N4-C5-C6 -92°; C7-C8-O9-H36 60°; C8-C10-C11-C12 -60°; N4 on C5 equatorial; O9 on C8 axial; C11 on C10 axial, 0.00
2: C1-C2-C3-N4 121°; C2-C3-N4-C5 -55°; C3-N4-C5-C6 -59°; C7-C8-O9-H36 177°; C8-C10-C11-C12 -76°; hydrogen bond O9-H···N13 1.87 Å, 0.64
3: C1-C2-C3-N4 115°; C2-C3-N4-C5 -153°; C3-N4-C5-C6 61°; C7-C8-O9-H36 163°; C8-C10-C11-C12 47°; N4 on C5 axial; O9 on C8 equatorial; C11 on C10 equatorial; hydrogen bond O9-H···N13 1.98 Å, 1.49
4: C1-C2-C3-N4 9°; C2-C3-N4-C5 78°; C3-N4-C5-C6 -152°; C7-C8-O9-H36 -71°; C8-C10-C11-C12 -162°, 3.15
5: C1-C2-C3-N4 120°; C2-C3-N4-C5 -57°; C3-N4-C5-C6 -62°; C7-C8-O9-H36 61°; C8-C10-C11-C12 -58°, 4.23

**C=C[C@@H](N[C@@H]1CCSC1)[C@@H]1CCC[C@H]1C**

1: C1-C2-C3-N4 128°; C2-C3-N4-C5 -64°; C3-N4-C5-C6 -56°; C2-C3-C10-C11 -60°, 0.00
2: C1-C2-C3-N4 127°; C2-C3-N4-C5 -63°; C3-N4-C5-C6 -56°; C2-C3-C10-C11 58°, 0.40
3: C1-C2-C3-N4 126°; C2-C3-N4-C5 -69°; C3-N4-C5-C6 -66°; C2-C3-C10-C11 171°, 1.05
4: C1-C2-C3-N4 -5°; C2-C3-N4-C5 -108°; C3-N4-C5-C6 -172°; C2-C3-C10-C11 -73°, 1.52
5: C1-C2-C3-N4 -4°; C2-C3-N4-C5 -76°; C3-N4-C5-C6 -79°; C2-C3-C10-C11 -67°, 1.76

**C=C[C@@H](N[C@@H]1CCSC1)[C@H]1CCC[C@@H]1C**

1: C1-C2-C3-N4 109°; C2-C3-N4-C5 -69°; C3-N4-C5-C6 -83°; C2-C3-C10-C11 61°, 0.00
2: C1-C2-C3-N4 -16°; C2-C3-N4-C5 -177°; C3-N4-C5-C6 175°; C2-C3-C10-C11 -68°, 1.35
3: C1-C2-C3-N4 126°; C2-C3-N4-C5 -71°; C3-N4-C5-C6 -68°; C2-C3-C10-C11 -63°, 1.43
4: C1-C2-C3-N4 -5°; C2-C3-N4-C5 -76°; C3-N4-C5-C6 -81°; C2-C3-C10-C11 175°, 1.55
5: C1-C2-C3-N4 123°; C2-C3-N4-C5 -69°; C3-N4-C5-C6 -166°; C2-C3-C10-C11 53°, 1.80

**C=C[C@@H](N[C@@H]1CCSC1)[C@H]1CCC[C@H]1C**

1: C1-C2-C3-N4 117°; C2-C3-N4-C5 -56°; C3-N4-C5-C6 -70°; C2-C3-C10-C11 58°, 0.00
2: C1-C2-C3-N4 116°; C2-C3-N4-C5 -55°; C3-N4-C5-C6 -66°; C2-C3-C10-C11 40°, 2.40
3: C1-C2-C3-N4 133°; C2-C3-N4-C5 -65°; C3-N4-C5-C6 -59°; C2-C3-C10-C11 167°, 2.62
4: C1-C2-C3-N4 107°; C2-C3-N4-C5 -60°; C3-N4-C5-C6 -72°; C2-C3-C10-C11 -58°, 2.68
5: C1-C2-C3-N4 115°; C2-C3-N4-C5 -68°; C3-N4-C5-C6 -78°; C2-C3-C10-C11 -178°, 3.22

**C=C[C@@H](N[C@H]1CCSC1)[C@@H]1CCC[C@@H]1C**

1: C1-C2-C3-N4 -12°; C2-C3-N4-C5 -68°; C3-N4-C5-C6 169°; C2-C3-C10-C11 -73°, 0.00
2: C1-C2-C3-N4 -12°; C2-C3-N4-C5 -69°; C3-N4-C5-C6 168°; C2-C3-C10-C11 176°, 0.06
3: C1-C2-C3-N4 123°; C2-C3-N4-C5 -71°; C3-N4-C5-C6 169°; C2-C3-C10-C11 -76°, 0.47
4: C1-C2-C3-N4 -15°; C2-C3-N4-C5 -100°; C3-N4-C5-C6 70°; C2-C3-C10-C11 175°, 0.97
5: C1-C2-C3-N4 104°; C2-C3-N4-C5 73°; C3-N4-C5-C6 176°; C2-C3-C10-C11 178°, 1.52